Computed reaction enthalpies from bond strengths (gas phase, 298.15 K, bond dissociation enthalpies in kJ/mol, from a machine-learned potential, ±1.9 kJ/mol)

propargyloxirane, C#CCC1CO1 + chloromethane, CCl → C#CCC1OC1C + hydrogen chloride, Cl: ΔH -52.4 kJ/mol
  broken: C-H in propargyloxirane, C#CCC1CO1 435.9, C-Cl in chloromethane, CCl 349.7
  formed: C-C in C#CCC1OC1C 406.9, H-Cl in hydrogen chloride, Cl 431.1